Isomers (calculated, isolated molecules, 298.15 K)

**C13H19NOS2 (±0.03 eV)**

{"isomer": "C1CCc2sc(OCC3CCSCC3)nc2C1", "enthalpy_above_the_lowest_of_these_ev": 0.000}
{"isomer": "C[C@H]1C[C@]23OCS[C@H]2CCC[C@]3(S)C[C@@H]1C#N", "enthalpy_above_the_lowest_of_these_ev": 0.076}
{"isomer": "CCc1ccnc(O)c1CS[C@H]1CC[C@@H]1SC", "enthalpy_above_the_lowest_of_these_ev": 0.642}
{"isomer": "Cc1ccoc1CS[C@H]1C[C@@H]2CCNC[C@@H]2S1", "enthalpy_above_the_lowest_of_these_ev": 0.798}

**C12H10BrN7OS (±0.014 eV)**

{"isomer": "CC(=O)N[C@H](/N=C/c1csnc1Br)c1cnc2[nH]ncc2n1", "enthalpy_above_the_lowest_of_these_ev": 0.000}
{"isomer": "CC(=O)N[C@H](/N=C\\c1csnc1Br)c1cnc2[nH]ncc2n1", "enthalpy_above_the_lowest_of_these_ev": 0.124}

**C15H20O2Si (±0.012 eV)**

{"isomer": "C=C/C=C(/C(=O)[Si](C)(C)C)c1ccc(OC)cc1", "enthalpy_above_the_lowest_of_these_ev": 0.000}
{"isomer": "C=C/C=C(\\C(=O)[Si](C)(C)C)c1ccc(OC)cc1", "enthalpy_above_the_lowest_of_these_ev": 0.030}

**C14H18Br2N2O4S (±0.014 eV)**

{"isomer": "CC(C)([C@H](Br)OC(=O)c1cscn1)[C@]1(C(=O)O)CNC[C@H](Br)C1", "enthalpy_above_the_lowest_of_these_ev": 0.000}
{"isomer": "CC(C)([C@H](Br)OC(=O)c1cscn1)[C@@]1(C(=O)O)CNC[C@@H](Br)C1", "enthalpy_above_the_lowest_of_these_ev": 0.039}
{"isomer": "CC(C)([C@H](Br)OC(=O)c1cscn1)[C@]1(C(=O)O)CNC[C@@H](Br)C1", "enthalpy_above_the_lowest_of_these_ev": 0.148}
{"isomer": "CC(C)([C@H](Br)OC(=O)c1cscn1)[C@@]1(C(=O)O)CNC[C@H](Br)C1", "enthalpy_above_the_lowest_of_these_ev": 0.284}

**C10H12O2 (±0.02 eV)**

{"isomer": "Cc1ccc([C@H]2COCO2)cc1", "enthalpy_above_the_lowest_of_these_ev": 0.000}
{"isomer": "c1ccc(C[C@H]2COCO2)cc1", "enthalpy_above_the_lowest_of_these_ev": 0.036}
{"isomer": "CC[C@H]1O[C@@H]1Oc1ccccc1", "enthalpy_above_the_lowest_of_these_ev": 0.657}
{"isomer": "Cc1ccc(C2COOC2)cc1", "enthalpy_above_the_lowest_of_these_ev": 2.118}
{"isomer": "c1ccc(CC2COOC2)cc1", "enthalpy_above_the_lowest_of_these_ev": 2.268}

**C10H18F2N2 (±0.01 eV)**

{"isomer": "FC(F)[C@H]1CCC[C@H]2NCNCC[C@H]21", "enthalpy_above_the_lowest_of_these_ev": 0.000}
{"isomer": "FC(F)[C@H]1CCC[C@H]2NCNCC[C@@H]21", "enthalpy_above_the_lowest_of_these_ev": 0.011}
{"isomer": "FC(F)[C@H]1CCC[C@@H]2NCNCC[C@@H]21", "enthalpy_above_the_lowest_of_these_ev": 0.048}
{"isomer": "FC(F)[C@H]1CCC[C@@H]2NCNCC[C@H]21", "enthalpy_above_the_lowest_of_these_ev": 0.056}

**C4H8FP (±0.007 eV)**

{"isomer": "CP(C)/C=C/F", "enthalpy_above_the_lowest_of_these_ev": 0.000}
{"isomer": "CP(C)/C=C\\F", "enthalpy_above_the_lowest_of_these_ev": 0.070}

**C9H10O3 (±0.01 eV)**

{"isomer": "CC#C[C@H]1C(=O)OC[C@@H]1C(C)=O", "enthalpy_above_the_lowest_of_these_ev": 0.000}
{"isomer": "CC#C[C@H]1C(=O)OC[C@H]1C(C)=O", "enthalpy_above_the_lowest_of_these_ev": 0.064}